## Geometry of CCO[C@H]1[C@@H](C)SC[C@@H]1[N+](=O)[O-], C7H13NO3S, calculated (isolated molecules, Å, at the energy minimum)

25
CCO[C@H]1[C@@H](C)SC[C@@H]1[N+](=O)[O-] C7H13NO3S
H 1.16 -2.06 -0.93
C -0.33 1.11 -1.16
C 1.02 2.48 0.74
C -1.84 1.00 -1.03
H -0.36 -4.03 -1.02
H 1.47 0.13 -0.45
O -0.16 -0.95 0.20
H -0.09 -3.53 0.65
O 2.48 0.17 1.84
C 0.44 0.28 -0.11
H -0.36 -1.65 -1.74
S 0.27 2.82 -0.89
H -2.17 1.27 -0.04
H -2.32 1.66 -1.75
N 1.35 0.48 2.18
O 0.88 0.33 3.29
C -0.53 -3.24 -0.30
H -1.61 -3.12 -0.16
H 2.10 2.43 0.65
H 0.74 3.26 1.44
H -0.51 1.19 1.60
C 0.08 -1.95 -0.79
H -2.16 -0.03 -1.23
C 0.47 1.12 1.14
H -0.01 0.82 -2.16

Rotational constants (GHz): 0.877, 0.750, 0.467